Conformers (calculated, gas phase, atoms numbered as in the SMILES, hydrogens last, ±0.1 kcal/mol):

C[C@H]1C[C@]1(N)/C=N/O

conformer: shape | energy above the lowest (kcal/mol)
1: C3-C4-N5-H15 -83°; C3-C4-C6-N7 147°; C6-N7-O8-H18 180° | 0.00
2: C3-C4-N5-H15 -84°; C3-C4-C6-N7 4°; C6-N7-O8-H18 -179° | 1.79
3: C3-C4-N5-H15 62°; C3-C4-C6-N7 0°; C6-N7-O8-H18 -179° | 3.27

C[C@H]1C[C@]1(N)/C=N\O

1: C3-C4-N5-H15 -81°; C3-C4-C6-N7 -156°; C6-N7-O8-H18 179°; hydrogen bond N5-H···O8 2.25 Å | 0.00
2: C3-C4-N5-H15 -88°; C3-C4-C6-N7 88°; C6-N7-O8-H18 -178°; hydrogen bond N5-H···O8 2.26 Å | 0.38
3: C3-C4-N5-H15 144°; C3-C4-C6-N7 -152°; C6-N7-O8-H18 180° | 2.47
4: C3-C4-N5-H15 122°; C3-C4-C6-N7 -34°; C6-N7-O8-H18 179° | 2.81
5: C3-C4-N5-H15 14°; C3-C4-C6-N7 113°; C6-N7-O8-H18 11°; hydrogen bond O8-H···N5 1.82 Å | 2.95

C[C@H]1C[C@@]1(N)/C=N/O

1: C3-C4-N5-H15 -157°; C3-C4-C6-N7 -148°; C6-N7-O8-H18 -180° | 0.00
2: C3-C4-N5-H15 89°; C3-C4-C6-N7 -9°; C6-N7-O8-H18 178° | 1.07
3: C3-C4-N5-H15 67°; C3-C4-C6-N7 -7°; C6-N7-O8-H18 178° | 2.22
4: C3-C4-N5-H15 -161°; C3-C4-C6-N7 119°; C6-N7-O8-H18 179° | 2.78

C[C@H]1C[C@]1(NN)[C@H](F)Oc1cnc(Br)c(Cl)c1

1: C3-C4-N5-N6 150°; C4-N5-N6-H25 -85°; C3-C4-C7-F8 -148°; C4-C7-O9-C10 -167°; C7-O9-C10-C11 164° | 0.00
2: C3-C4-N5-N6 -73°; C4-N5-N6-H25 -32°; C3-C4-C7-F8 -154°; C4-C7-O9-C10 -168°; C7-O9-C10-C11 164° | 0.25
3: C3-C4-N5-N6 144°; C4-N5-N6-H25 82°; C3-C4-C7-F8 -154°; C4-C7-O9-C10 -165°; C7-O9-C10-C11 -18° | 0.86
4: C3-C4-N5-N6 -73°; C4-N5-N6-H25 -31°; C3-C4-C7-F8 86°; C4-C7-O9-C10 -166°; C7-O9-C10-C11 -13° | 1.21
5: C3-C4-N5-N6 142°; C4-N5-N6-H25 154°; C3-C4-C7-F8 71°; C4-C7-O9-C10 -167°; C7-O9-C10-C11 -13° | 1.93

C[C@H]1C[C@]1(NN)[C@@H](F)Oc1cnc(Br)c(Cl)c1

1: C3-C4-N5-N6 159°; C4-N5-N6-H25 99°; C3-C4-C7-F8 -35°; C4-C7-O9-C10 164°; C7-O9-C10-C11 -165° | 0.00
2: C3-C4-N5-N6 148°; C4-N5-N6-H25 -86°; C3-C4-C7-F8 87°; C4-C7-O9-C10 168°; C7-O9-C10-C11 -165° | 0.06
3: C3-C4-N5-N6 144°; C4-N5-N6-H25 -159°; C3-C4-C7-F8 85°; C4-C7-O9-C10 167°; C7-O9-C10-C11 17° | 0.74
4: C3-C4-N5-N6 148°; C4-N5-N6-H25 31°; C3-C4-C7-F8 -156°; C4-C7-O9-C10 165°; C7-O9-C10-C11 -165° | 0.77
5: C3-C4-N5-N6 -67°; C4-N5-N6-H25 -158°; C3-C4-C7-F8 -141°; C4-C7-O9-C10 166°; C7-O9-C10-C11 -164° | 2.33

C[C@H]1C[C@@]1(NN)[C@H](F)Oc1cnc(Br)c(Cl)c1

1: C3-C4-N5-N6 -131°; C4-N5-N6-H25 30°; C3-C4-C7-F8 141°; C4-C7-O9-C10 -165°; C7-O9-C10-C11 -15° | 0.00
2: C3-C4-N5-N6 -129°; C4-N5-N6-H25 31°; C3-C4-C7-F8 -84°; C4-C7-O9-C10 -165°; C7-O9-C10-C11 160° | 0.39
3: C3-C4-N5-N6 73°; C4-N5-N6-H25 30°; C3-C4-C7-F8 24°; C4-C7-O9-C10 -162°; C7-O9-C10-C11 -20° | 0.44
4: C3-C4-N5-N6 69°; C4-N5-N6-H25 -85°; C3-C4-C7-F8 128°; C4-C7-O9-C10 -92°; C7-O9-C10-C11 15° | 0.75
5: C3-C4-N5-N6 -156°; C4-N5-N6-H25 -171°; C3-C4-C7-F8 29°; C4-C7-O9-C10 -163°; C7-O9-C10-C11 -17° | 1.09